Relaxed molecules: computed positions (Å); atoms in no particular order

atom x y z
H1 -0.250 2.046 -1.377
C2 3.474 -0.687 -0.015
H3 3.967 -0.269 -0.891
C4 -1.368 -0.658 0.491
H5 3.543 -1.773 -0.073
H6 -0.951 -1.239 1.319
C7 2.079 -0.259 0.047
C8 -0.886 1.191 -1.161
H9 -0.787 0.480 -1.982
H10 -0.583 1.267 0.957
C11 -2.765 -0.281 0.894
O12 -3.147 0.851 1.072
H13 4.018 -0.360 0.869
H14 -1.918 1.530 -1.105
H15 -1.426 -1.350 -0.353
H16 -3.455 -1.130 1.046
C17 -0.471 0.533 0.156
C18 0.931 0.106 0.107

SMILES: CC#C[C@@H](C)CC=O

---

atom x y z
H1 -2.539 0.662 2.265
H2 1.269 -2.890 -0.370
H3 -0.052 -1.249 0.058
C4 -1.765 0.295 1.601
N5 0.392 -2.613 1.550
C6 -1.179 -0.875 1.909
H7 -1.456 -1.379 2.826
C8 -1.479 1.143 0.434
C9 3.728 -2.634 0.464
H10 -3.548 1.637 0.138
C11 -1.009 2.763 -1.761
C12 1.326 -3.278 0.654
C13 -2.314 2.589 -1.326
H14 2.882 -3.453 2.201
C15 0.070 2.173 -1.122
H16 -3.121 3.078 -1.846
O17 0.397 3.749 -3.297
H18 3.583 -2.302 -0.556
C19 -0.214 -1.592 1.085
O20 -1.727 4.146 -3.459
C21 -0.174 1.366 -0.020
N22 -0.760 3.618 -2.928
H23 1.070 2.357 -1.480
H24 4.723 -2.551 0.876
H25 1.054 -4.336 0.635
C26 2.722 -3.133 1.179
H27 0.659 0.926 0.511
C28 -2.537 1.783 -0.220

SMILES: C=CC/N=C/C=C\c1ccc([N+](=O)[O-])cc1

---

atom x y z
H1 -1.923 -2.498 -2.543
C2 0.223 -2.436 -2.530
O3 -0.289 2.824 0.642
C4 1.219 -0.381 -1.757
H5 2.338 -2.083 -2.416
C6 -0.058 0.696 1.262
F7 -1.076 0.392 4.135
C8 -0.118 1.575 2.371
C9 -0.055 0.122 -1.555
C10 -0.048 1.186 3.814
C11 -1.046 -1.908 -2.321
C12 -1.193 -0.616 -1.828
C13 -0.174 1.564 0.222
N14 -0.253 2.831 2.039
C15 1.353 -1.674 -2.250
F16 -0.070 2.234 4.623
H17 0.051 -0.371 1.243
F18 1.070 0.495 4.057
H19 -2.167 -0.179 -1.660
H20 0.332 -3.440 -2.915
H21 2.080 0.233 -1.535
O22 -0.199 1.437 -1.098

SMILES: FC(F)(F)c1cc(Oc2ccccc2)on1